## Interaction energies of OC1C=CC=C1 and c1cc[nH]c1, H···N (calculated, isolated molecules, molecules kept rigid in the shapes that they have in contact, zero with the same shapes far apart, from a machine-learned potential, ±0.1 kcal/mol)

| distance (Å) | energy (kcal/mol) |
| --- | --- |
| 1.91 | -4.0 |
| 2.11 | -6.1 |
| 2.31 | -6.6 |
| 2.51 | -6.3 |
| 2.71 | -5.7 |
| 3.01 | -4.6 |
| 3.31 | -3.5 |
| 3.81 | -2.2 |
| 4.31 | -1.3 |
| 5.31 | -0.4 |
| 6.31 | -0.2 |
| 8.31 | 0.0 |